## Conformers (calculated, gas phase, atoms numbered as in the SMILES, hydrogens last, ±0.4 kJ/mol)

### c1ccc(OCCCC2CC2)cc1

{"conformer": "1", "shape": "C3-C4-O5-C6 -3°; C4-O5-C6-C7 -175°; O5-C6-C7-C8 60°; C6-C7-C8-C9 59°; C7-C8-C9-C10 -159°", "relative_energy_kj_per_mol": 0.00}
{"conformer": "2", "shape": "C3-C4-O5-C6 180°; C4-O5-C6-C7 -179°; O5-C6-C7-C8 63°; C6-C7-C8-C9 180°; C7-C8-C9-C10 82°", "relative_energy_kj_per_mol": 2.09}
{"conformer": "3", "shape": "C3-C4-O5-C6 180°; C4-O5-C6-C7 -179°; O5-C6-C7-C8 63°; C6-C7-C8-C9 179°; C7-C8-C9-C10 -84°", "relative_energy_kj_per_mol": 2.62}
{"conformer": "4", "shape": "C3-C4-O5-C6 0°; C4-O5-C6-C7 -180°; O5-C6-C7-C8 179°; C6-C7-C8-C9 -179°; C7-C8-C9-C10 -84°", "relative_energy_kj_per_mol": 3.85}
{"conformer": "5", "shape": "C3-C4-O5-C6 179°; C4-O5-C6-C7 180°; O5-C6-C7-C8 -176°; C6-C7-C8-C9 -63°; C7-C8-C9-C10 161°", "relative_energy_kj_per_mol": 4.33}

### c1ccc(OCCC[C@@H]2CO2)cc1

{"conformer": "1", "shape": "C3-C4-O5-C6 0°; C4-O5-C6-C7 178°; O5-C6-C7-C8 -63°; C6-C7-C8-C9 -177°; C7-C8-C9-C10 141°", "relative_energy_kj_per_mol": 0.00}
{"conformer": "2", "shape": "C3-C4-O5-C6 179°; C4-O5-C6-C7 -179°; O5-C6-C7-C8 58°; C6-C7-C8-C9 61°; C7-C8-C9-C10 135°", "relative_energy_kj_per_mol": 0.87}
{"conformer": "3", "shape": "C3-C4-O5-C6 0°; C4-O5-C6-C7 -179°; O5-C6-C7-C8 -176°; C6-C7-C8-C9 -62°; C7-C8-C9-C10 149°", "relative_energy_kj_per_mol": 0.87}
{"conformer": "4", "shape": "C3-C4-O5-C6 2°; C4-O5-C6-C7 176°; O5-C6-C7-C8 -64°; C6-C7-C8-C9 -69°; C7-C8-C9-C10 147°", "relative_energy_kj_per_mol": 1.59}
{"conformer": "5", "shape": "C3-C4-O5-C6 0°; C4-O5-C6-C7 180°; O5-C6-C7-C8 -179°; C6-C7-C8-C9 -179°; C7-C8-C9-C10 -92°", "relative_energy_kj_per_mol": 4.33}

### Br[C@@H](CCC1CC1)c1ccco1

{"conformer": "1", "shape": "Br1-C2-C3-C4 -175°; C2-C3-C4-C5 63°; C3-C4-C5-C6 -93°; Br1-C2-C8-C9 100°", "relative_energy_kj_per_mol": 0.00}
{"conformer": "2", "shape": "Br1-C2-C3-C4 -64°; C2-C3-C4-C5 -61°; C3-C4-C5-C6 160°; Br1-C2-C8-C9 103°", "relative_energy_kj_per_mol": 0.33}
{"conformer": "3", "shape": "Br1-C2-C3-C4 -177°; C2-C3-C4-C5 -180°; C3-C4-C5-C6 154°; Br1-C2-C8-C9 104°", "relative_energy_kj_per_mol": 0.96}
{"conformer": "4", "shape": "Br1-C2-C3-C4 -176°; C2-C3-C4-C5 179°; C3-C4-C5-C6 -82°; Br1-C2-C8-C9 104°", "relative_energy_kj_per_mol": 1.65}
{"conformer": "5", "shape": "Br1-C2-C3-C4 -178°; C2-C3-C4-C5 60°; C3-C4-C5-C6 146°; Br1-C2-C8-C9 105°", "relative_energy_kj_per_mol": 1.77}

### Br[C@@H](CCC1CCC1)c1ccco1

{"conformer": "1", "shape": "Br1-C2-C3-C4 -176°; C2-C3-C4-C5 -178°; C3-C4-C5-C6 173°; Br1-C2-C9-C10 105°", "relative_energy_kj_per_mol": 0.00}
{"conformer": "2", "shape": "Br1-C2-C3-C4 -176°; C2-C3-C4-C5 179°; C3-C4-C5-C6 -66°; Br1-C2-C9-C10 104°", "relative_energy_kj_per_mol": 0.42}
{"conformer": "3", "shape": "Br1-C2-C3-C4 -178°; C2-C3-C4-C5 63°; C3-C4-C5-C6 166°; Br1-C2-C9-C10 106°", "relative_energy_kj_per_mol": 1.06}
{"conformer": "4", "shape": "Br1-C2-C3-C4 -176°; C2-C3-C4-C5 66°; C3-C4-C5-C6 -80°; Br1-C2-C9-C10 102°", "relative_energy_kj_per_mol": 1.65}
{"conformer": "5", "shape": "Br1-C2-C3-C4 -66°; C2-C3-C4-C5 -178°; C3-C4-C5-C6 172°; Br1-C2-C9-C10 105°", "relative_energy_kj_per_mol": 2.53}

### Br[C@@H](CC[C@@H]1CO1)[C@H]1CO1

{"conformer": "1", "shape": "Br1-C2-C3-C4 -68°; C2-C3-C4-C5 -67°; C3-C4-C5-C6 146°; Br1-C2-C8-C9 95°", "relative_energy_kj_per_mol": 0.00}
{"conformer": "2", "shape": "Br1-C2-C3-C4 -66°; C2-C3-C4-C5 180°; C3-C4-C5-C6 142°; Br1-C2-C8-C9 90°", "relative_energy_kj_per_mol": 2.12}
{"conformer": "3", "shape": "Br1-C2-C3-C4 179°; C2-C3-C4-C5 60°; C3-C4-C5-C6 133°; Br1-C2-C8-C9 87°", "relative_energy_kj_per_mol": 2.26}
{"conformer": "4", "shape": "Br1-C2-C3-C4 -176°; C2-C3-C4-C5 68°; C3-C4-C5-C6 -103°; Br1-C2-C8-C9 84°", "relative_energy_kj_per_mol": 3.37}
{"conformer": "5", "shape": "Br1-C2-C3-C4 -66°; C2-C3-C4-C5 180°; C3-C4-C5-C6 -95°; Br1-C2-C8-C9 91°", "relative_energy_kj_per_mol": 3.86}

### Br[C@@H](CC[C@H]1CO1)[C@@H]1CO1

{"conformer": "1", "shape": "Br1-C2-C3-C4 -173°; C2-C3-C4-C5 67°; C3-C4-C5-C6 -150°; Br1-C2-C8-C9 141°", "relative_energy_kj_per_mol": 0.00}
{"conformer": "2", "shape": "Br1-C2-C3-C4 -59°; C2-C3-C4-C5 -55°; C3-C4-C5-C6 -131°; Br1-C2-C8-C9 145°", "relative_energy_kj_per_mol": 0.54}
{"conformer": "3", "shape": "Br1-C2-C3-C4 -70°; C2-C3-C4-C5 -177°; C3-C4-C5-C6 -141°; Br1-C2-C8-C9 -100°", "relative_energy_kj_per_mol": 1.74}
{"conformer": "4", "shape": "Br1-C2-C3-C4 -59°; C2-C3-C4-C5 -53°; C3-C4-C5-C6 -132°; Br1-C2-C8-C9 -93°", "relative_energy_kj_per_mol": 4.09}
{"conformer": "5", "shape": "Br1-C2-C3-C4 -163°; C2-C3-C4-C5 66°; C3-C4-C5-C6 -148°; Br1-C2-C8-C9 -75°", "relative_energy_kj_per_mol": 4.53}